Heats of reaction (computed, isolated molecules, 298.15 K, ±0.8 kcal/mol)

reaction: heat of reaction (kcal/mol)
CCc1ccc2nc(NC(C)=O)[nH]c2c1 + ClCl ⇌ CCc1ccc2nc(NC(=O)CCl)[nH]c2c1 + Cl: -25.6
CCc1ccc2nc(NC(C)=O)[nH]c2c1 + O ⇌ CC(=O)O + CCc1ccc2nc(N)[nH]c2c1: 5.6
CCc1ccc2nc(NC(C)=O)[nH]c2c1 + O[N+](=O)[O-] ⇌ CCc1cc([N+](=O)[O-])c2nc(NC(C)=O)[nH]c2c1 + O: -27.3
CCc1ccc2nc(NC(C)=O)[nH]c2c1 + ClCl ⇌ CCc1ccc2nc(NC(C)=O)[nH]c2c1Cl + Cl: -30.1
CCc1ccc2nc(NC(C)=O)[nH]c2c1 + ClCl ⇌ CCc1cc2[nH]c(NC(C)=O)nc2cc1Cl + Cl: -29.6
CCc1ccc2nc(NC(C)=O)[nH]c2c1 + C ⇌ CC + CC(=O)Nc1nc2ccc(C)cc2[nH]1: 2.7
CCc1ccc2nc(NC(C)=O)[nH]c2c1 + O[N+](=O)[O-] ⇌ CCc1cc2[nH]c(NC(C)=O)nc2cc1[N+](=O)[O-] + O: -28.7
CCc1ccc2nc(NC(C)=O)[nH]c2c1 + ClCl ⇌ CC(=O)Nc1nc2ccc(CCCl)cc2[nH]1 + Cl: -29.2
CCc1ccc2nc(O)[nH]c2c1 + ClCl ⇌ CC(Cl)c1ccc2nc(O)[nH]c2c1 + Cl: -30.6
CCc1ccc2nc(O)[nH]c2c1 + O[N+](=O)[O-] ⇌ CCc1cc([N+](=O)[O-])c2nc(O)[nH]c2c1 + O: -26.9
CCc1ccc2nc(O)[nH]c2c1 + C ⇌ CC + Cc1ccc2nc(O)[nH]c2c1: 2.7
CCc1ccc2nc(O)[nH]c2c1 + ClCl ⇌ CCc1cc2[nH]c(O)nc2cc1Cl + Cl: -29.5
CCc1ccc2nc(O)[nH]c2c1 + ClCl ⇌ CCc1cc(Cl)c2nc(O)[nH]c2c1 + Cl: -28.6
CCc1ccc2nc(O)[nH]c2c1 + ClCl ⇌ Oc1nc2ccc(CCCl)cc2[nH]1 + Cl: -29.2
CCc1ccc2nc(O)[nH]c2c1 + O[N+](=O)[O-] ⇌ CCc1cc2[nH]c(O)nc2cc1[N+](=O)[O-] + O: -28.8